Deprotonation enthalpies, computed (gas phase, 298.15 K, from a machine-learned potential, ±0.4 kcal/mol)

**Nc1ccc(CS)cc1**

| ion formed | atom | deprotonation enthalpy (kcal/mol) |
| --- | --- | --- |
| Nc1ccc(C[S-])cc1 | S | 352.3 |
| [NH-]c1ccc(CS)cc1 | N | 362.3 |

**C=CCC(N)CCl**

| ion formed | atom | deprotonation enthalpy (kcal/mol) |
| --- | --- | --- |
| C=CCC([NH-])CCl | N | 381.2 |

**C=C(O)CN**

| ion formed | atom | deprotonation enthalpy (kcal/mol) |
| --- | --- | --- |
| C=C([O-])CN | O | 354.2 |

**OB(O)c1ncco1**

| ion formed | atom | deprotonation enthalpy (kcal/mol) |
| --- | --- | --- |
| [O-]B(O)c1ncco1 | O | 346.1 |